Computed proton affinities (isolated molecules, 298.15 K, ±0.5 kcal/mol):

C#CCN=CCC(F)(F)F:

ion formed            atom  proton affinity (kcal/mol)
C#CC[NH+]=CCC(F)(F)F  N     210.9

CN(C)C1CCN(C(=O)O)C1:

ion formed                atom  proton affinity (kcal/mol)
C[NH+](C)C1CCN(C(=O)O)C1  N     225.0
CN(C)C1CCN(C(O)=[OH+])C1  O     211.4

C=CC1CCCCC1CO:

ion formed          atom  proton affinity (kcal/mol)
C=CC1CCCCC1C[OH2+]  O     200.4

O=CCOC(=O)NCC(=O)O:

ion formed              atom  proton affinity (kcal/mol)
O=CCOC(=[OH+])NCC(=O)O  O     209.5
O=C(O)CNC(=O)OCC=[OH+]  O     203.1

N#Cc1ccc(C(C=O)C=Cc2ccco2)cc1:

ion formed                         atom  proton affinity (kcal/mol)
[NH+]#Cc1ccc(C(C=O)C=Cc2ccco2)cc1  N     197.9
N#Cc1ccc(C(C=[OH+])C=Cc2ccco2)cc1  O     197.6

C=C=CCO:

ion formed    atom  proton affinity (kcal/mol)
C=C=CC[OH2+]  O     188.0

CCC(=O)CC:

ion formed     atom  proton affinity (kcal/mol)
CCC(=[OH+])CC  O     199.4

O=C1CC(F)CN1:

ion formed        atom  proton affinity (kcal/mol)
[OH+]=C1CC(F)CN1  O     208.1

CC1CC(c2ccccc2)OC1=O:

ion formed                atom  proton affinity (kcal/mol)
CC1CC(c2ccccc2)OC1=[OH+]  O     206.5
CC1CC(c2ccccc2)[OH+]C1=O  O     189.6

O=C(CO)C(O)C1CCC1:

ion formed              atom  proton affinity (kcal/mol)
OCC(=[OH+])C(O)C1CCC1   O     200.1
O=C(CO)C([OH2+])C1CCC1  O     194.2

C=CCOC=Cc1ccco1:

ion formed           atom  proton affinity (kcal/mol)
C=CC[OH+]C=Cc1ccco1  O     199.6

CP(C)CCc1ccc([N+](=O)[O-])cc1:

ion formed                         atom  proton affinity (kcal/mol)
C[PH+](C)CCc1ccc([N+](=O)[O-])cc1  P     226.5